# Deprotonation enthalpies (calculated, gas phase, 298.15 K, ±2 kJ/mol)

## CC#CC(C#N)CC(C)(C)C

ion formed,atom,deprotonation enthalpy (kJ/mol)
CC#C[C-](C#N)CC(C)(C)C,C,1473.3

## CC(C)c1cccc(C(=O)Cc2ccccc2)c1

ion formed,atom,deprotonation enthalpy (kJ/mol)
CC(C)c1cccc(C(=O)[CH-]c2ccccc2)c1,C,1447.8

## CC(=O)C1CCC(=O)C(CN)C1

ion formed,atom,deprotonation enthalpy (kJ/mol)
CC(=O)C1CCC(=O)[C-](CN)C1,C,1497.5
[CH2-]C(=O)C1CCC(=O)C(CN)C1,C,1498.4
CC(=O)[C-]1CCC(=O)C(CN)C1,C,1500.9
CC(=O)C1C[CH-]C(=O)C(CN)C1,C,1503.4
CC(=O)C1CCC(=O)C(C[NH-])C1,N,1606.3

## O=C(CC(O)c1ccc(Cl)cc1)C[N+](=O)[O-]

ion formed,atom,deprotonation enthalpy (kJ/mol)
O=C([CH-][N+](=O)[O-])CC(O)c1ccc(Cl)cc1,C,1337.5
O=C([CH-]C(O)c1ccc(Cl)cc1)C[N+](=O)[O-],C,1401.6
O=C(CC([O-])c1ccc(Cl)cc1)C[N+](=O)[O-],O,1430.3

## C[Si](C)(C)Nc1nsc(O)n1

ion formed,atom,deprotonation enthalpy (kJ/mol)
C[Si](C)(C)Nc1nsc([O-])n1,O,1354.4
C[Si](C)(C)[N-]c1nsc(O)n1,N,1479.3

## C#CC(C)(C)CCC

ion formed,atom,deprotonation enthalpy (kJ/mol)
[C-]#CC(C)(C)CCC,C,1583.8